Tautomeric equilibria (calculated, isolated molecules, 298.15 K, ±0.3 kcal/mol)

{"tautomer_a": "CC(=O)C=CS", "tautomer_b": "C=C(O)C=CS", "delta_h_a_to_b_kcal_per_mol": 12.7, "delta_g_a_to_b_kcal_per_mol": 12.8}
{"tautomer_a": "CC(=O)C=CS", "tautomer_b": "CC(O)=CC=S", "delta_h_a_to_b_kcal_per_mol": -0.2, "delta_g_a_to_b_kcal_per_mol": 0.6}
{"tautomer_a": "CC(=O)C=CS", "tautomer_b": "CC(=O)CC=S", "delta_h_a_to_b_kcal_per_mol": 6.4, "delta_g_a_to_b_kcal_per_mol": 5.4}
{"tautomer_a": "CC(=O)C=CS", "tautomer_b": "C=C(O)CC=S", "delta_h_a_to_b_kcal_per_mol": 17.5, "delta_g_a_to_b_kcal_per_mol": 17.2}